Distorted molecules, calculated forces (kJ/mol/Å, ±0.9) and positions (Å). Atoms in the order of the SMILES, hydrogens last

COCOCBr

Energy above the relaxed shape: 468.0 kJ/mol

atom Fx Fy Fz x y z
C1 -225.3 381.9 487.9 0.149 -1.231 1.448
O2 162.0 -595.4 -633.4 0.859 -0.758 0.438
C3 -881.8 186.3 1145.3 1.002 0.445 -0.056
O4 137.1 -315.7 -467.0 -0.478 1.101 -0.113
C5 -270.8 553.9 16.7 -1.015 0.482 -1.341
Br6 -48.2 -59.7 92.0 -0.015 1.304 -3.003
H7 379.0 -116.6 -17.3 -1.112 -0.819 1.505
H8 4.6 -68.5 -85.5 0.204 -2.280 1.641
H9 -225.7 -73.6 -63.2 0.819 -0.767 2.346
H10 160.3 246.1 -55.0 1.033 0.841 0.977
H11 474.1 130.1 -535.8 1.697 0.710 -0.630
H12 311.2 -206.2 59.4 -2.143 1.042 -1.522
H13 23.6 -62.6 56.1 -0.972 -0.561 -1.564

C[S@@](=O)[C@@H](O)[C@H](O)Cc1ccco1

Energy above the relaxed shape: 35.4 kJ/mol

atom Fx Fy Fz x y z
C1 -95.3 91.1 116.3 0.163 -2.812 -0.185
S2 6.3 -15.8 -3.0 -0.519 -2.187 -1.729
O3 25.7 9.7 7.6 -2.010 -2.339 -1.632
C4 -272.0 -1.1 -141.4 -0.138 -0.407 -1.422
O5 -137.4 33.6 33.1 -0.134 0.246 -2.675
C6 57.4 -37.1 89.6 -1.241 0.183 -0.517
O7 -17.5 91.1 -36.5 -2.420 0.342 -1.233
C8 89.7 -32.0 -78.2 -0.830 1.539 0.039
C9 15.4 -23.1 92.9 0.386 1.434 0.870
C10 -43.6 83.0 -120.4 1.630 1.991 0.787
C11 42.6 -56.9 59.6 2.356 1.549 1.914
C12 14.0 29.1 -17.5 1.522 0.733 2.598
O13 -24.8 113.2 -200.2 0.311 0.627 2.037
H14 36.9 -71.2 -87.3 -0.289 -2.231 0.675
H15 -7.7 -15.4 -2.8 -0.112 -3.855 -0.107
H16 44.0 4.3 -26.3 1.231 -2.698 -0.132
H17 223.2 15.6 98.7 0.800 -0.364 -1.008
H18 137.5 -44.8 11.8 -1.084 0.543 -2.799
H19 14.6 3.4 -37.2 -1.416 -0.472 0.356
H20 -29.2 -83.1 -19.0 -2.729 -0.537 -1.431
H21 -78.6 41.4 50.8 -1.648 1.925 0.592
H22 -11.4 -5.2 13.2 -0.606 2.218 -0.791
H23 -41.4 -87.8 85.3 1.968 2.703 -0.005
H24 3.7 20.8 -8.4 3.381 1.717 2.189
H25 48.0 -62.0 119.2 1.597 0.170 3.470